## Computed reaction energies (gas phase, 298.15 K, ±0.9 kcal/mol)

reaction: type; heat of reaction (kcal/mol); ΔG (kcal/mol)
CS(=O)(=O)CNC(=O)c1cccc(S)c1 + water (O) = CS(=O)(=O)CN + O=C(O)c1cccc(S)c1: hydrolysis of the C(=O)-N bond; 4.9; 2.5
CS(=O)(=O)CNC(=O)c1cccc(S)c1 + nitric acid (O[N+](=O)[O-]) = CS(=O)(=O)CNC(=O)c1cc(S)ccc1[N+](=O)[O-] + water (O): nitration of the aromatic ring with nitric acid; -25.3; -23.6
CS(=O)(=O)CNC(=O)c1cccc(S)c1 + methane (C) = CS(=O)(=O)CNC=O + Cc1cccc(S)c1: exchange of groups with methane; 9.0; 5.0
CS(=O)(=O)CNC(=O)c1cccc(S)c1 + chlorine (ClCl) = CS(=O)(=O)C(Cl)NC(=O)c1cccc(S)c1 + hydrogen chloride (Cl): chlorination of a saturated carbon; -24.9; -24.2
CS(=O)(=O)c1cccc(C(=O)NCBr)c1 + methane (C) = Cc1cccc(S(C)(=O)=O)c1 + O=CNCBr: exchange of groups with methane; 9.0; 5.3
CS(=O)(=O)c1cccc(C(=O)NCBr)c1 + chlorine (ClCl) = CS(=O)(=O)c1cccc(C(=O)NC(Cl)Br)c1 + hydrogen chloride (Cl): chlorination of a saturated carbon; -24.9; -24.2
CS(=O)(=O)c1cccc(C(=O)NCBr)c1 + water (O) = CS(=O)(=O)c1cccc(C(=O)O)c1 + NCBr: hydrolysis of the C(=O)-N bond; 1.4; -0.4
CS(=O)(=O)c1cccc(C(=O)NCBr)c1 + chlorine (ClCl) = CS(=O)(=O)c1cc(C(=O)NCBr)ccc1Cl + hydrogen chloride (Cl): chlorination of the aromatic ring; -25.7; -24.8
CS(=O)(=O)c1cccc(C(=O)NCC(=O)O)c1 + methylamine (CN) = CNC(=O)CNC(=O)c1cccc(S(C)(=O)=O)c1 + water (O): condensation of the acid with methylamine; -8.1; -6.7
CS(=O)(=O)c1cccc(C(=O)NCC(=O)O)c1 + chlorine (ClCl) = CS(=O)(=O)c1cccc(C(=O)NC(Cl)C(=O)O)c1 + hydrogen chloride (Cl): chlorination of a saturated carbon; -25.8; -24.8
CS(=O)(=O)c1cccc(C(=O)NCC(=O)O)c1 + nitric acid (O[N+](=O)[O-]) = CS(=O)(=O)c1cc(C(=O)NCC(=O)O)cc([N+](=O)[O-])c1 + water (O): nitration of the aromatic ring with nitric acid; -27.1; -25.5
CS(=O)(=O)c1cccc(C(=O)NCC(=O)O)c1 + water (O) = CS(=O)(=O)c1cccc(C(=O)O)c1 + glycine (NCC(=O)O): hydrolysis of the C(=O)-N bond; 5.5; 3.5
CS(=O)(=O)c1cccc(C(=O)NCC(F)(F)F)c1 + methane (C) = CCNC(=O)c1cccc(S(C)(=O)=O)c1 + fluoroform (FC(F)F): exchange of groups with methane; 6.5; 4.2
CS(=O)(=O)c1cccc(C(=O)NCC(F)(F)F)c1 + chlorine (ClCl) = CS(=O)(=O)c1ccc(Cl)c(C(=O)NCC(F)(F)F)c1 + hydrogen chloride (Cl): chlorination of the aromatic ring; -25.8; -25.0
CS(=O)(=O)c1cccc(C(=O)NCC(F)(F)F)c1 + nitric acid (O[N+](=O)[O-]) = CS(=O)(=O)c1cccc(C(=O)NCC(F)(F)F)c1[N+](=O)[O-] + water (O): nitration of the aromatic ring with nitric acid; -19.4; -17.2
CS(=O)(=O)c1cccc(C(=O)NCC(F)(F)F)c1 + chlorine (ClCl) = CS(=O)(=O)c1cccc(C(=O)NC(Cl)C(F)(F)F)c1 + hydrogen chloride (Cl): chlorination of a saturated carbon; -25.4; -24.6
CS(=O)(=O)c1cccc(C(=O)NCC2CC2)c1 + chlorine (ClCl) = CS(=O)(=O)c1cc(Cl)cc(C(=O)NCC2CC2)c1 + hydrogen chloride (Cl): chlorination of the aromatic ring; -28.1; -27.7
CS(=O)(=O)c1cccc(C(=O)NCC2CC2)c1 + nitric acid (O[N+](=O)[O-]) = CS(=O)(=O)c1ccc([N+](=O)[O-])c(C(=O)NCC2CC2)c1 + water (O): nitration of the aromatic ring with nitric acid; -23.3; -21.8
CS(=O)(=O)c1cccc(C(=O)NCC2CC2)c1 + water (O) = CS(=O)(=O)c1cccc(C(=O)O)c1 + aminomethylcyclopropane (NCC1CC1): hydrolysis of the C(=O)-N bond; 6.9; 5.0
CS(=O)(=O)c1cccc(C(=O)NCC2CC2)c1 + hydrogen ([H][H]) = CCCCNC(=O)c1cccc(S(C)(=O)=O)c1: opening of the three-membered ring with hydrogen; -36.1; -28.5
CS(=O)(=O)c1cccc(C(=O)NCC=O)c1 + methane (C) = Cc1cccc(S(C)(=O)=O)c1 + O=CCNC=O: exchange of groups with methane; 7.8; 4.5
CS(=O)(=O)c1cccc(C(=O)NCC=O)c1 + water (O) = CS(=O)(=O)c1cccc(C(=O)O)c1 + NCC=O: hydrolysis of the C(=O)-N bond; 6.2; 4.3
CS(=O)(=O)c1cccc(C(=O)NCC=O)c1 + chlorine (ClCl) = CS(=O)(=O)c1cccc(C(=O)NC(Cl)C=O)c1 + hydrogen chloride (Cl): chlorination of a saturated carbon; -28.0; -27.1
CS(=O)(=O)c1cccc(C(=O)NCC=O)c1 + methylamine (CN) = CN=CCNC(=O)c1cccc(S(C)(=O)=O)c1 + water (O): imine formation with methylamine; -6.6; -5.0